Tautomeric equilibria, computed (gas phase, 298.15 K, from a machine-learned potential, ±0.4 kcal/mol)

tautomer A        tautomer B     ΔH (A to B) (kcal/mol)  ΔG (A to B) (kcal/mol)
NNC1=CC(=S)C=CC1  NNc1cccc(S)c1  -16.1                   -16.4
NN=C1C=C(S)C=CC1  NNc1cccc(S)c1  -15.4                   -15.7
NN=C1C=CC=C(S)C1  NNc1cccc(S)c1  -14.5                   -14.7